Calculated enthalpies of isomers (isolated molecules, 298.15 K)

C13H15NO2 (±1.1 kJ/mol)

isomer: enthalpy above the lowest of these (kJ/mol)
C=CO[C@@H](/C=C/C(C)=O)c1ccc(N)cc1: 0.0
C=CO[C@@H](/C=C\C(C)=O)c1ccc(N)cc1: 3.6

C12H11F3N8O (±1.4 kJ/mol)

C#Cc1ncnn1/C(=N/c1nnn(C(C)C)n1)C(=O)CC(F)(F)F: 0.0
C#Cc1ncnn1/C(=N\c1nnn(C(C)C)n1)C(=O)CC(F)(F)F: 4.8

C12H8F3NO2 (±3 kJ/mol)

CC(=O)Oc1ccc2ccc(C(F)(F)F)cc2n1: 0.0
COC(=O)c1ccc2cncc(C(F)(F)F)c2c1: 29.5
N#Cc1ccc(C(=O)CCC(=O)C(F)(F)F)cc1: 110.6
N#Cc1ccc([C@@H](O)/C=C/C(=O)C(F)(F)F)cc1: 180.9
C#CCC(=O)O/N=C/c1ccc(C(F)(F)F)cc1: 370.2

C8H17NO3Si (±1 kJ/mol)

C[Si](C)(C)[C@@H]1COCC[C@H]1[N+](=O)[O-]: 0.0
C[Si](C)(C)[C@@H]1COCC[C@@H]1[N+](=O)[O-]: 6.5

C17H15NO2 (±1.3 kJ/mol)

CC(=O)N[C@@H]1c2ccoc2C[C@@H]1C#Cc1ccccc1: 0.0
CC(=O)N[C@@H]1c2ccoc2C[C@H]1C#Cc1ccccc1: 6.7

C7H9N (±0.8 kJ/mol)

C#C/C=C\NCC=C: 0.0
C#C/C=C/NCC=C: 8.3